**Tautomeric equilibria, calculated (isolated molecules, 298.15 K, from a machine-learned potential, ±2 kJ/mol)**

| tautomer A | tautomer B | ΔH (A to B) (kJ/mol) | ΔG (A to B) (kJ/mol) |
| --- | --- | --- | --- |
| COc1ccc(CC=N)cc1 | COc1ccc(C=CN)cc1 | -5 | -4 |
| CP(C)CC(=N)C(F)F | CP(C)CC(N)=C(F)F | 35 | 34 |
| CP(C)CC(=N)C(F)F | CP(C)C=C(N)C(F)F | -3 | -4 |
| CP(C)CC(=N)c1ccc(C#N)cc1 | CP(C)C=C(N)c1ccc(C#N)cc1 | -3 | -4 |
| CP(C)CC(=N)c1ccc(Cl)cc1 | CP(C)C=C(N)c1ccc(Cl)cc1 | -5 | -5 |